Calculated conformers (gas phase, atoms numbered as in the SMILES, hydrogens last, ±0.4 kJ/mol)

N[C@H]1CC[C@@H](Br)CN1:

conformer: shape | energy above the lowest (kJ/mol)
1: H9-N1-C2-C3 -174°; N1 on C2 equatorial; Br6 on C5 axial | 0.0
2: H9-N1-C2-C3 -179°; N1 on C2 axial; Br6 on C5 equatorial | 6.3
3: H9-N1-C2-C3 177°; N1 on C2 axial; Br6 on C5 equatorial | 6.7
4: H9-N1-C2-C3 -46°; N1 on C2 axial; Br6 on C5 equatorial | 8.7
5: H9-N1-C2-C3 -56°; N1 on C2 equatorial; Br6 on C5 axial | 16.4

N[C@H]1CC[C@H](C(=O)C2CCC2)[C@H]1C(=O)N[C@H]1CCCN1:

1: H21-N1-C2-C3 170°; C4-C5-C6-O7 -21°; C5-C6-C8-C9 170°; C5-C12-C13-O14 -49°; C12-C13-N15-C16 175°; hydrogen bond N15-H···N1 1.94 Å | 0.0
2: H21-N1-C2-C3 68°; C4-C5-C6-O7 -109°; C5-C6-C8-C9 84°; C5-C12-C13-O14 111°; C12-C13-N15-C16 174°; hydrogen bond N1-H···O14 2.12 Å; hydrogen bond N15-H···O7 2.03 Å | 1.6
3: H21-N1-C2-C3 51°; C4-C5-C6-O7 -118°; C5-C6-C8-C9 141°; C5-C12-C13-O14 -33°; C12-C13-N15-C16 178°; hydrogen bond N15-H···N1 1.97 Å | 2.3
4: H21-N1-C2-C3 -52°; C4-C5-C6-O7 -48°; C5-C6-C8-C9 -170°; C5-C12-C13-O14 -62°; C12-C13-N15-C16 -178°; hydrogen bond N15-H···N1 1.97 Å; hydrogen bond N20-H···O14 2.24 Å | 6.2
5: H21-N1-C2-C3 -40°; C4-C5-C6-O7 -105°; C5-C6-C8-C9 78°; C5-C12-C13-O14 12°; C12-C13-N15-C16 -173° | 6.3

N[C@H]1CC[C@H](/C(Br)=N/O)[C@@H](S)C1:

1: H13-N1-C2-C3 178°; C4-C5-C6-Br7 -68°; C6-N8-O9-H21 -179°; C5-C10-S11-H23 -65°; N1 on C2 equatorial; C6 on C5 equatorial; S11 on C10 equatorial | 0.0
2: H13-N1-C2-C3 -60°; C4-C5-C6-Br7 -68°; C6-N8-O9-H21 -179°; C5-C10-S11-H23 -64°; N1 on C2 equatorial; C6 on C5 equatorial; S11 on C10 equatorial | 1.5
3: H13-N1-C2-C3 179°; C4-C5-C6-Br7 78°; C6-N8-O9-H21 180°; C5-C10-S11-H23 -68°; N1 on C2 equatorial; C6 on C5 equatorial; S11 on C10 equatorial | 2.6
4: H13-N1-C2-C3 -60°; C4-C5-C6-Br7 -65°; C6-N8-O9-H21 -178°; C5-C10-S11-H23 178°; N1 on C2 equatorial; C6 on C5 equatorial; S11 on C10 equatorial | 4.6
5: H13-N1-C2-C3 60°; C4-C5-C6-Br7 -68°; C6-N8-O9-H21 0°; C5-C10-S11-H23 -64°; N1 on C2 equatorial; C6 on C5 equatorial; S11 on C10 equatorial | 6.9

N[C@H]1CC[C@H](/C(Br)=N\O)[C@@H](S)C1:

1: H13-N1-C2-C3 60°; C4-C5-C6-Br7 -75°; C6-N8-O9-H21 178°; C5-C10-S11-H23 -68°; N1 on C2 equatorial; C6 on C5 equatorial; S11 on C10 equatorial | 0.0
2: H13-N1-C2-C3 179°; C4-C5-C6-Br7 -75°; C6-N8-O9-H21 178°; C5-C10-S11-H23 -68°; N1 on C2 equatorial; C6 on C5 equatorial; S11 on C10 equatorial | 0.7
3: H13-N1-C2-C3 60°; C4-C5-C6-Br7 -69°; C6-N8-O9-H21 177°; C5-C10-S11-H23 -175°; N1 on C2 equatorial; C6 on C5 equatorial; S11 on C10 equatorial | 4.9
4: H13-N1-C2-C3 -60°; C4-C5-C6-Br7 -69°; C6-N8-O9-H21 178°; C5-C10-S11-H23 -177°; N1 on C2 equatorial; C6 on C5 equatorial; S11 on C10 equatorial | 5.5
5: H13-N1-C2-C3 178°; C4-C5-C6-Br7 108°; C6-N8-O9-H21 180°; C5-C10-S11-H23 -66°; N1 on C2 equatorial; C6 on C5 equatorial; S11 on C10 equatorial | 8.3